# Computed conformers (gas phase, atoms numbered as in the SMILES, hydrogens last, ±0.1 kcal/mol)

## CC[C@H](C=O)CO

conformer	shape	relative energy (kcal/mol)
1	C1-C2-C3-C4 -175°; C2-C3-C4-O5 -117°; C2-C3-C6-O7 56°; C3-C6-O7-H17 67°; hydrogen bond O7-H···O5 2.21 Å	0.00
2	C1-C2-C3-C4 -168°; C2-C3-C4-O5 -126°; C2-C3-C6-O7 -177°; C3-C6-O7-H17 -67°; hydrogen bond O7-H···O5 2.15 Å	0.28
3	C1-C2-C3-C4 -62°; C2-C3-C4-O5 -115°; C2-C3-C6-O7 60°; C3-C6-O7-H17 67°; hydrogen bond O7-H···O5 2.15 Å	1.07
4	C1-C2-C3-C4 -67°; C2-C3-C4-O5 107°; C2-C3-C6-O7 174°; C3-C6-O7-H17 61°	2.37
5	C1-C2-C3-C4 -69°; C2-C3-C4-O5 -14°; C2-C3-C6-O7 -177°; C3-C6-O7-H17 -176°	2.55

## CO[C@H]1CC[C@H]2NCN[C@]21CC[C@]1([Si](C)(C)C)CNCSC1

conformer	shape	relative energy (kcal/mol)
1	C1-O2-C3-C4 155°; N9-C10-C11-C12 56°; C10-C11-C12-C13 -178°; C11-C12-C13-Si14 -62°; C12-C13-Si14-C15 -149°; C12 on C13 equatorial; Si14 on C13 axial	0.00
2	C1-O2-C3-C4 167°; N9-C10-C11-C12 -53°; C10-C11-C12-C13 -174°; C11-C12-C13-Si14 65°; C12-C13-Si14-C15 34°; C12 on C13 axial; Si14 on C13 equatorial	1.64
3	C1-O2-C3-C4 85°; N9-C10-C11-C12 -60°; C10-C11-C12-C13 -169°; C11-C12-C13-Si14 -62°; C12-C13-Si14-C15 88°; C12 on C13 equatorial; Si14 on C13 axial	2.70
4	C1-O2-C3-C4 85°; N9-C10-C11-C12 179°; C10-C11-C12-C13 171°; C11-C12-C13-Si14 -78°; C12-C13-Si14-C15 61°; C12 on C13 axial; Si14 on C13 equatorial	3.22
5	C1-O2-C3-C4 72°; N9-C10-C11-C12 63°; C10-C11-C12-C13 -172°; C11-C12-C13-Si14 64°; C12-C13-Si14-C15 31°; C12 on C13 equatorial; Si14 on C13 axial; hydrogen bond N9-H···O2 2.19 Å	4.58